Geometry and vibrations (calculated, isolated molecules, Å, at the energy minimum):

**CC[P@@](C)[C@@]1(CC)O[C@H](/N=N/c2ncn[nH]2)[C@@H](C(=O)OCO)S1, C12H20N5O4PS**

43
CC[P@@](C)[C@@]1(CC)O[C@H](/N=N/c2ncn[nH]2)[C@@H](C(=O)OCO)S1 C12H20N5O4PS
C -1.629 0.819 2.701
H 1.513 1.519 3.271
C 0.740 2.059 -3.216
O -1.586 -1.058 -2.735
H -1.138 1.716 3.084
C -1.280 -1.805 -3.940
H -1.704 -0.176 4.634
S -1.327 -1.415 1.058
O 0.048 0.851 1.038
H 1.951 -3.258 2.089
P 0.651 -0.788 3.208
C -1.117 -0.531 -0.496
H -0.133 3.702 -2.206
C 1.244 0.760 4.007
N 0.209 1.405 -1.180
O -0.143 -2.405 -1.659
C -0.890 -1.458 -1.671
H -1.952 0.136 -0.705
H 3.094 -2.595 0.921
C 2.128 -2.433 1.400
C -0.563 -0.018 1.998
H 1.359 -2.480 0.632
N 0.732 1.039 -2.254
H 2.955 -1.084 2.855
H 2.123 0.516 4.603
N 1.207 1.911 -4.438
C 2.124 -1.101 2.145
C 1.001 3.140 -4.974
H -1.113 -3.573 -3.280
H -1.838 -1.298 -4.717
H 1.268 3.397 -5.984
H -0.206 -1.724 -4.097
H 0.487 1.158 4.680
H -3.156 0.732 4.215
N 0.440 4.024 -4.161
H -2.831 -0.819 3.444
H 1.035 -0.342 -0.352
C -2.369 0.095 3.815
O -1.717 -3.108 -3.868
C 0.153 0.292 -0.235
H 2.282 -0.254 1.473
H -2.330 1.146 1.931
N 0.278 3.308 -3.034

Vibrational wavenumbers, cm⁻¹: 19, 24, 31, 33, 46, 63, 75, 100, 110, 122, 126, 145, 151, 164, 184, 189, 201, 207, 211, 228, 236, 258, 264, 296, 307, 328, 332, 367, 370, 397, 419, 459, 493, 526, 561, 565, 586, 616, 651, 662, 704, 710, 728, 743, 750, 755, 773, 824, 856, 866, 888, 900, 906, 916, 939, 973, 998, 999, 1004, 1027, 1048, 1060, 1073, 1076, 1095, 1104, 1124, 1131, 1137, 1158, 1171, 1198, 1211, 1224, 1272, 1287, 1297, 1298, 1308, 1319, 1320, 1336, 1356, 1364, 1377, 1416, 1422, 1423, 1426, 1462, 1470, 1473, 1479, 1492, 1494, 1504, 1507, 1512, 1516, 1522, 1556, 1570, 1783, 3026, 3032, 3038, 3040, 3043, 3058, 3072, 3080, 3081, 3100, 3111, 3120, 3120, 3124, 3131, 3134, 3184, 3280, 3665, 3801
Zero-point energy: 213.0 kcal/mol
Entropy at 298.15 K (vibrations below 60 cm^-1 counted as 60): 698.6 J/(mol K)
Rotational constants (GHz): 0.305, 0.144, 0.119

**CC[P@@](C)[C@@]1(CC)O[C@H](/N=N\c2ncn[nH]2)[C@@H](C(=O)OCO)S1, C12H20N5O4PS**

43
CC[P@@](C)[C@@]1(CC)O[C@H](/N=N\c2ncn[nH]2)[C@@H](C(=O)OCO)S1 C12H20N5O4PS
C -2.314 1.490 1.396
N 1.692 1.778 4.473
O -0.528 -4.195 -2.631
H -1.924 -1.721 -2.001
H 1.798 -0.989 0.859
O 0.357 0.372 0.527
N 2.247 2.188 3.320
H -1.666 3.460 -1.380
H -2.849 -2.802 -0.955
H -0.098 2.939 0.511
O 0.537 -2.772 -0.413
C -0.306 1.084 -0.515
P -2.164 0.873 -0.332
H 2.574 3.131 3.200
C -2.692 -1.758 -1.232
H 1.187 -4.360 -3.650
H -3.321 1.266 1.745
H -3.618 -1.389 -1.673
C 1.449 0.500 4.219
C -2.305 -0.937 -0.006
N 2.692 0.803 0.161
N 1.790 0.081 2.975
N 2.942 1.428 1.207
C 1.577 -0.196 0.147
H -0.802 -4.055 -1.719
C 0.106 2.558 -0.494
H -3.089 -1.018 0.750
H -0.199 4.435 -1.502
C 0.842 -4.064 -2.667
H 1.012 -0.146 4.959
C -0.590 3.419 -1.538
O 1.262 -2.688 -2.539
H 2.428 -0.605 -1.791
H 1.185 2.603 -0.646
H 1.337 -4.629 -1.879
H -2.187 2.571 1.427
H -0.413 3.029 -2.541
H -1.590 1.018 2.061
C 2.281 1.180 2.431
H -1.385 -1.306 0.450
S 0.230 0.308 -2.104
C 1.039 -2.165 -1.330
C 1.477 -0.722 -1.276

Vibrational wavenumbers, cm⁻¹: 6, 36, 41, 50, 56, 61, 72, 83, 106, 118, 123, 137, 151, 168, 170, 180, 198, 212, 224, 238, 243, 256, 263, 283, 303, 318, 341, 359, 374, 430, 444, 483, 512, 532, 569, 578, 595, 643, 661, 666, 691, 695, 706, 735, 744, 760, 790, 829, 849, 867, 889, 895, 906, 908, 928, 947, 976, 980, 1000, 1007, 1018, 1037, 1046, 1072, 1075, 1096, 1117, 1135, 1140, 1147, 1160, 1199, 1214, 1219, 1275, 1277, 1288, 1300, 1303, 1310, 1313, 1317, 1348, 1365, 1380, 1390, 1413, 1419, 1420, 1460, 1468, 1471, 1480, 1492, 1493, 1504, 1506, 1512, 1515, 1522, 1546, 1589, 1775, 3031, 3033, 3035, 3036, 3042, 3077, 3085, 3094, 3106, 3110, 3113, 3117, 3122, 3127, 3128, 3129, 3182, 3277, 3662, 3797
Zero-point energy: 212.7 kcal/mol
Entropy at 298.15 K (vibrations below 60 cm^-1 counted as 60): 699.3 J/(mol K)
Rotational constants (GHz): 0.314, 0.174, 0.150

**O=C(C[C@@H](O)c1nnn(/C=N\c2ccccn2)n1)N1CCNC1, C13H16N8O2**

39
O=C(C[C@@H](O)c1nnn(/C=N\c2ccccn2)n1)N1CCNC1 C13H16N8O2
C -1.012 1.167 1.656
H -0.757 2.097 2.162
C -2.129 -1.022 -1.765
N 1.654 -0.467 -1.051
C -1.328 1.474 -2.478
N -0.554 0.447 -2.837
O 4.109 0.229 1.389
H 3.637 -0.485 1.847
N 3.842 -0.778 -1.356
H 2.139 1.886 2.019
N -0.129 0.076 2.057
C -2.913 0.058 -1.396
H -0.918 -1.148 3.584
H -0.974 1.322 0.576
C -0.914 -1.090 2.495
H -3.191 0.978 1.459
H -0.485 -2.002 2.092
C 3.163 0.780 0.510
H 1.522 -2.831 -3.360
N 3.235 -1.509 -2.232
C -0.953 -0.770 -2.476
H -3.095 2.210 -1.507
H -2.589 0.891 3.119
C 1.009 -2.032 -2.841
C 2.867 -0.154 -0.632
N 1.923 -1.306 -2.050
O 1.824 -1.027 2.150
N -2.255 -0.839 2.005
C -2.379 0.617 2.084
H -0.986 2.451 -2.794
H -2.415 -2.041 -1.549
C 1.192 -0.015 1.843
H -2.280 -1.102 1.027
C 1.877 1.187 1.222
N -0.231 -1.867 -2.974
H -3.837 -0.098 -0.855
C -2.507 1.340 -1.757
H 3.628 1.672 0.087
H 1.209 1.698 0.530

Vibrational wavenumbers, cm⁻¹: 22, 30, 43, 58, 64, 85, 87, 103, 130, 142, 160, 195, 206, 217, 237, 291, 308, 316, 335, 354, 414, 449, 472, 534, 539, 558, 575, 588, 611, 637, 651, 672, 689, 690, 755, 765, 795, 799, 810, 869, 883, 888, 899, 909, 921, 952, 967, 974, 985, 996, 1005, 1010, 1011, 1028, 1037, 1063, 1094, 1116, 1127, 1135, 1155, 1160, 1180, 1210, 1218, 1230, 1241, 1248, 1256, 1275, 1287, 1317, 1320, 1333, 1336, 1360, 1367, 1391, 1396, 1416, 1442, 1452, 1466, 1474, 1483, 1499, 1503, 1506, 1526, 1534, 1541, 1613, 1635, 1690, 1749, 3038, 3057, 3059, 3062, 3070, 3095, 3115, 3135, 3142, 3176, 3183, 3195, 3207, 3212, 3505, 3664
Zero-point energy: 194.4 kcal/mol
Entropy at 298.15 K (vibrations below 60 cm^-1 counted as 60): 605.1 J/(mol K)
Rotational constants (GHz): 0.322, 0.275, 0.181

**N#C[C@@H]1CC(=O)N(C(F)(F)F)C1, C6H5F3N2O**

17
N#C[C@@H]1CC(=O)N(C(F)(F)F)C1 C6H5F3N2O
F 1.557 2.485 0.369
H -0.426 0.906 -1.351
C -1.140 -0.600 0.969
C 0.108 0.022 -0.995
N -3.025 -1.203 -1.947
C -0.872 -1.040 -0.473
H -1.366 -1.414 1.650
H -0.368 -2.006 -0.472
F 2.858 0.941 1.098
C 0.134 0.114 1.376
H -1.954 0.125 1.016
H 0.743 -0.356 -1.788
O 0.450 0.467 2.479
F 2.537 1.171 -1.021
C 1.956 1.224 0.179
N 0.879 0.308 0.210
C -2.071 -1.143 -1.297

Vibrational wavenumbers, cm⁻¹: 36, 71, 101, 124, 164, 203, 258, 332, 370, 422, 466, 518, 529, 555, 596, 627, 638, 722, 789, 879, 933, 985, 1046, 1068, 1112, 1161, 1188, 1226, 1231, 1253, 1285, 1293, 1332, 1338, 1380, 1420, 1475, 1540, 1832, 2300, 3048, 3074, 3087, 3152, 3156
Zero-point energy: 71.9 kcal/mol
Entropy at 298.15 K (vibrations below 60 cm^-1 counted as 60): 426.4 J/(mol K)
Rotational constants (GHz): 1.820, 0.610, 0.508

**FCCSCCCl, C4H8ClFS**

15
FCCSCCCl C4H8ClFS
H 0.843 0.456 -1.113
C -0.062 -0.053 -1.443
C 0.166 1.464 1.596
Cl 1.014 1.325 3.164
H -0.684 -2.035 -2.011
H 0.408 -1.994 -0.611
H -1.321 -0.023 2.032
H 0.129 -0.669 1.274
H -0.530 2.293 1.677
C -0.560 0.175 1.279
S -1.424 0.284 -0.306
C 0.181 -1.538 -1.574
H 0.919 1.699 0.850
F 1.269 -1.751 -2.409
H -0.349 0.367 -2.406

Vibrational wavenumbers, cm⁻¹: 44, 82, 108, 120, 208, 234, 269, 334, 396, 728, 742, 760, 784, 796, 970, 1044, 1052, 1070, 1087, 1150, 1229, 1236, 1268, 1305, 1319, 1328, 1417, 1471, 1481, 1496, 1522, 3065, 3072, 3073, 3100, 3115, 3127, 3138, 3166
Zero-point energy: 74.2 kcal/mol
Entropy at 298.15 K (vibrations below 60 cm^-1 counted as 60): 398.2 J/(mol K)
Rotational constants (GHz): 2.900, 0.672, 0.579

**C#C[C@@H]1C(=O)N[C@@H]1S, C5H5NOS**

13
C#C[C@@H]1C(=O)N[C@@H]1S C5H5NOS
C -0.633 0.136 0.532
S 0.087 0.006 -2.293
C -0.624 -0.694 -0.801
H -1.613 -1.044 -1.092
H -1.619 0.173 0.992
H 1.036 3.451 0.537
C -0.002 1.436 0.530
N 0.160 -1.693 -0.093
C 0.225 -1.030 1.101
C 0.554 2.505 0.527
H 0.566 -2.561 -0.401
H 1.129 0.594 -1.693
O 0.733 -1.277 2.156

Vibrational wavenumbers, cm⁻¹: 59, 120, 139, 244, 279, 347, 372, 413, 485, 550, 649, 652, 669, 706, 778, 886, 928, 989, 1013, 1099, 1143, 1183, 1262, 1320, 1347, 1379, 1871, 2181, 2696, 3085, 3101, 3462, 3625
Zero-point energy: 55.8 kcal/mol
Entropy at 298.15 K (vibrations below 60 cm^-1 counted as 60): 375.4 J/(mol K)
Rotational constants (GHz): 2.250, 1.614, 1.044